# Bond dissociation enthalpy by substituent (computed, gas phase, 298.15 K, from a machine-learned potential, ±2 kJ/mol)

| substituent | molecule | product | bond dissociation enthalpy (kJ/mol) |
| --- | --- | --- | --- |
| nitro | NC1CCN([N+](=O)[O-])C1 | NC1C[CH]N([N+](=O)[O-])C1 + [H] | 385.6 |
| carboxy | NC1CCN(C(=O)O)C1 | NC1C[CH]N(C(=O)O)C1 + [H] | 389.6 |
| tert-butyl | CC(C)(C)N1CCC(N)C1 | CC(C)(C)N1[CH]CC(N)C1 + [H] | 378.3 |
| trifluoromethyl | NC1CCN(C(F)(F)F)C1 | NC1C[CH]N(C(F)(F)F)C1 + [H] | 390.3 |
| amino | NC1CCN(N)C1 | NC1C[CH]N(N)C1 + [H] | 383.5 |
| methylsulfonyl | CS(=O)(=O)N1CCC(N)C1 | CS(=O)(=O)N1[CH]CC(N)C1 + [H] | 388.1 |
| methoxy | CON1CCC(N)C1 | CON1[CH]CC(N)C1 + [H] | 390.4 |
| hydroxy | NC1CCN(O)C1 | NC1C[CH]N(O)C1 + [H] | 391.6 |
| acetoxy | CC(=O)ON1CCC(N)C1 | CC(=O)ON1[CH]CC(N)C1 + [H] | 389.9 |
| formyl | NC1CCN(C=O)C1 | NC1C[CH]N(C=O)C1 + [H] | 385.3 |
| acetamido | CC(=O)NN1CCC(N)C1 | CC(=O)NN1[CH]CC(N)C1 + [H] | 387.5 |
| methoxycarbonyl | COC(=O)N1CCC(N)C1 | COC(=O)N1[CH]CC(N)C1 + [H] | 387.6 |